Geometry (calculated, gas phase, Å, at the energy minimum)

COC(CC(=O)O)(OC)C(C)C, C8H16O4

28
COC(CC(=O)O)(OC)C(C)C
H 0.993 -2.191 2.233
H 2.359 0.668 0.199
H 2.769 -0.584 1.370
H 1.037 2.259 1.087
O 1.278 0.233 -2.522
C 0.352 -1.895 1.403
C 0.677 -0.909 -2.158
H -0.733 2.398 1.190
C -2.717 0.592 0.033
H -2.497 1.474 -0.569
O -1.568 0.142 0.733
C -0.367 0.087 0.004
O 1.054 -1.972 -2.573
H -3.130 -0.190 -0.605
H 0.553 -2.577 0.577
O -0.030 1.387 -0.478
C 0.121 2.396 0.513
H -3.450 0.848 0.792
H -0.876 -1.753 -0.989
H 0.529 0.168 1.899
C -0.537 -0.758 -1.261
C 2.108 -0.334 0.541
C 0.661 -0.453 1.009
H 2.329 -1.030 -0.267
H 0.168 3.340 -0.020
H -0.684 -2.010 1.713
H 0.906 0.951 -1.982
H -1.308 -0.288 -1.872

Rotational constants (GHz): 1.112, 0.767, 0.723

COC(CC(=O)O)(OC)OC, C6H12O5

23
COC(CC(=O)O)(OC)OC
H 2.392 2.028 -1.069
H 0.204 -2.526 0.844
H -0.791 0.841 2.543
C -1.980 0.071 -1.393
H -0.563 1.177 -1.957
H -1.630 1.189 0.382
C -1.404 0.191 0.007
O -1.376 0.804 -2.337
H 2.348 0.297 -1.493
H 0.868 0.701 3.146
H -1.068 -2.447 -0.409
H -1.902 -0.538 0.639
O -2.941 -0.605 -1.641
C 0.262 0.869 2.262
O 0.587 -0.177 1.358
C 2.091 1.039 -0.742
C 0.002 -2.377 -0.214
O 0.673 1.105 -0.563
H 0.501 1.844 1.837
H 0.518 -3.134 -0.796
O 0.523 -1.127 -0.659
C 0.109 -0.018 0.056
H 2.578 0.793 0.199

Rotational constants (GHz): 1.477, 0.864, 0.804

COC(CC(C)(C)C)(OC)[C@@H]1CO1, C10H20O3

33
COC(CC(C)(C)C)(OC)[C@@H]1CO1
C 0.677 1.568 0.293
H 2.437 0.732 1.968
H 1.386 -1.801 -2.518
H 1.226 0.270 3.181
C -1.615 -0.216 2.525
H -0.953 -2.038 -3.220
C -0.265 -0.774 -1.597
H 1.422 3.573 0.795
H -1.134 -1.353 0.267
C 1.098 -1.459 -1.522
H 0.032 2.974 1.854
H -2.258 -1.316 -2.276
C -0.186 0.438 -2.528
H 1.545 1.343 -0.318
H -1.143 0.960 -2.569
C 1.805 -0.083 2.328
H -2.479 -0.490 1.919
O 0.960 -0.584 1.304
C -0.009 0.330 0.836
C 0.610 2.873 0.948
H 0.063 0.105 -3.536
H -1.746 0.174 -0.363
C -1.263 -1.760 -2.212
H -1.027 -1.109 2.741
H 1.875 -0.790 -1.156
O -0.827 0.778 1.894
H -1.963 0.221 3.457
H 2.435 -0.913 2.632
O -0.162 2.591 -0.226
H 1.069 -2.321 -0.856
C -0.839 -0.416 -0.210
H 0.566 1.160 -2.222
H -1.333 -2.669 -1.614

Rotational constants (GHz): 1.018, 0.633, 0.554

COC(CC(C)(C)C)(OC)c1ccc(C)cc1, C15H24O2

41
COC(CC(C)(C)C)(OC)c1ccc(C)cc1
C -0.702 -0.519 -2.036
H 1.780 1.475 0.269
C 0.196 0.531 -2.690
O -0.404 2.111 -0.178
C 0.157 -1.713 -1.611
H 3.212 -3.145 2.813
C 0.990 -1.717 2.272
H 4.374 -1.916 2.309
H -2.051 -0.795 -0.386
H 0.715 0.084 -3.540
H -1.599 2.694 -1.783
C 0.239 0.151 0.935
H 0.590 -2.179 -2.498
H -2.345 0.663 -1.290
H -2.354 -1.787 -2.659
C 3.425 -2.077 2.816
H 0.759 -2.613 2.835
H -2.265 3.038 -0.173
H 3.546 -1.768 3.855
H -0.446 -2.464 -1.098
H 3.606 0.193 1.325
H 0.941 0.914 -1.996
H -2.584 1.937 2.862
C 2.583 -0.147 1.428
C 2.319 -1.306 2.153
C -1.658 1.817 2.309
H 0.973 -1.426 -0.951
C 1.557 0.579 0.827
H -1.061 -1.332 1.777
O -1.984 1.056 1.157
C -1.350 2.989 -0.763
H -1.262 2.796 2.040
H -0.926 1.300 2.932
H -2.333 -0.204 -3.444
H -1.180 -1.451 -3.935
C -1.548 0.043 -0.875
C -1.704 -1.019 -3.081
H -0.385 1.375 -3.065
H -0.878 3.967 -0.785
C -0.036 -1.000 1.674
C -0.909 0.867 0.251

Rotational constants (GHz): 0.634, 0.368, 0.293

COC(CC(C)=O)(CC(C)C)OC, C10H20O3

33
COC(CC(C)=O)(CC(C)C)OC
H 2.483 -2.651 -1.947
C 0.335 -1.387 -0.549
H 1.384 0.957 2.525
O -0.343 -0.569 1.644
O 0.587 -0.381 -2.695
H -1.291 2.623 -2.028
H 0.792 -2.256 -0.079
C -0.299 1.045 -0.058
H -0.288 -2.644 1.825
C 2.505 -1.560 -1.922
C 0.089 -1.742 2.312
C -2.035 2.300 -1.300
C 2.027 1.004 1.646
C 0.349 -0.235 0.462
H 1.176 -1.790 2.372
C -2.775 0.473 0.235
H 2.976 -1.182 -2.824
H -1.603 0.236 -1.549
H -3.737 0.473 -0.278
C -1.677 0.937 -0.716
H -2.848 1.147 1.090
H -3.005 2.267 -1.797
H -2.089 3.053 -0.511
H 3.065 -1.264 -1.036
H 3.061 0.861 1.946
C 1.099 -1.040 -1.816
H -0.325 -1.689 3.315
H -2.589 -0.525 0.623
H 1.924 1.983 1.176
H -0.697 -1.617 -0.806
H 0.392 1.479 -0.782
H -0.372 1.736 0.786
O 1.728 -0.043 0.736

Rotational constants (GHz): 0.823, 0.688, 0.507

COC(CC(C)=O)(C[C@@H]1CO1)OC, C9H16O4

29
COC(CC(C)=O)(C[C@@H]1CO1)OC
H -1.465 -1.106 1.833
C -0.491 0.444 -0.371
O 2.402 0.600 -0.045
H -0.858 3.465 -1.553
H -3.286 -0.386 -1.879
C 0.492 -0.597 -0.896
H -0.092 -1.485 3.899
H 0.481 -0.563 -1.988
H 3.835 -1.422 -0.519
C -2.204 -0.287 -1.880
O -1.831 0.011 -0.546
C 0.286 -0.835 3.120
O -0.238 1.599 -1.126
H -1.913 0.515 -2.560
H -0.537 3.199 0.168
H -1.764 -1.225 -2.222
O 0.611 -1.497 1.894
C 2.787 -1.666 -0.656
H -1.165 1.350 1.441
C 1.943 -0.432 -0.478
H 0.161 -1.591 -0.598
C -0.512 -0.598 1.920
C -0.957 2.756 -0.736
H -2.013 2.533 -0.578
H 2.477 -2.396 0.093
H 0.595 1.134 1.337
H 2.625 -2.109 -1.639
H 1.001 -0.082 3.428
C -0.368 0.672 1.134

Rotational constants (GHz): 0.950, 0.669, 0.556